**Enthalpies of isomers of C13H16, calculated (gas phase, 298.15 K, ±0.2 kcal/mol)**

{"isomer": "C=CC/C=C\\c1cccc(CC)c1", "enthalpy_above_the_lowest_of_these_kcal_per_mol": 1.1}
{"isomer": "C=CC/C=C/c1cccc(CC)c1", "enthalpy_above_the_lowest_of_these_kcal_per_mol": 0.0}